Calculated geometry (gas phase, Å, at the energy minimum):

41
C13H22BrFN2O2
C -0.44 2.24 -0.34
H 1.82 1.09 0.56
F -1.82 2.88 -2.20
H 3.33 -2.76 0.96
C 1.97 -2.32 -1.33
H -0.64 1.31 2.17
C 0.64 1.58 -1.18
H 0.91 -2.77 0.45
O -0.46 -2.44 2.77
H 0.69 -0.38 2.21
C 2.74 -1.85 1.01
H -1.72 -2.40 -0.02
O -2.42 3.40 -0.08
H 1.34 2.37 -1.49
H 2.48 -3.29 -1.33
N 0.07 0.86 -2.32
C -0.83 -1.77 1.82
H -0.92 4.27 -1.10
H -0.42 1.49 -2.94
C 0.65 -0.69 0.08
C -0.06 -0.51 1.43
H 2.31 0.28 -0.91
H 1.11 -2.40 -2.00
C 1.53 -1.95 0.08
C -1.35 3.28 -0.96
C -1.44 1.27 0.31
H 0.07 2.77 0.48
H 2.44 -1.70 2.05
Br -4.32 1.37 0.02
C -2.03 -2.14 1.00
H -2.79 2.38 1.64
H 3.39 -1.02 0.72
H 0.81 0.42 -2.85
H -2.53 -2.99 1.45
C 1.43 0.58 -0.33
C -2.64 2.18 0.59
H -2.72 -1.30 0.93
H -1.72 0.51 -0.42
H 2.66 -1.59 -1.75
H -0.11 -0.85 -0.69
N -1.00 0.62 1.52

Structure: CC(=O)[C@@H]1N[C@@H]2[C@@H]([C@H](N)C[C@H]1C(C)C)[C@@H](F)O[C@H]2Br

46
C21H23NO
C -2.93 0.43 1.90
C 0.76 1.16 -3.86
C 1.49 -0.58 3.62
C 1.85 -0.97 -3.34
H -1.45 -0.42 3.74
H -0.80 -0.56 -0.01
H -0.44 1.45 2.27
C 0.98 0.90 -5.24
C -1.98 -0.75 1.82
C 1.60 -0.26 -5.64
H -4.19 1.72 0.76
O -3.04 1.08 2.92
C 0.65 -1.77 4.07
C 1.69 -0.85 2.13
H -4.40 -0.02 0.43
C 0.99 0.47 -1.52
C -0.30 1.05 1.26
C -0.67 -0.38 1.05
H 2.18 -1.69 -2.61
C 2.04 -1.20 -4.68
C 0.11 1.92 0.32
H 1.76 -0.45 -6.69
C 0.14 2.35 -3.41
N -1.59 -1.22 3.13
H 1.35 -0.25 -0.80
H 2.46 -1.62 2.01
C 1.20 0.21 -2.90
C -0.05 2.57 -2.07
H -0.19 3.08 -4.14
C 0.36 1.62 -1.10
H -0.53 3.49 -1.74
H 0.24 2.95 0.61
H 0.94 0.35 3.77
H 0.50 -2.20 0.91
H 0.15 -1.63 5.03
C -0.35 -1.97 2.93
H 1.29 -2.66 4.15
H -2.47 -1.56 1.27
C 0.34 -1.41 1.65
H 2.01 0.03 1.57
H -2.99 0.81 -0.20
H 2.53 -2.10 -5.01
H -0.61 -3.03 2.80
H 0.64 1.62 -5.96
H 2.43 -0.49 4.17
C -3.68 0.77 0.64

Structure: CC(=O)[C@@H]1N[C@@H]2CCC[C@@H]2[C@@H]1/C=C\c1ccc2ccccc2c1

46
C21H23NO
H 1.04 3.05 2.29
C 1.73 -2.50 2.98
C -2.60 1.80 -3.02
C 0.55 2.18 2.72
H -5.07 2.70 -5.18
C 1.27 -3.50 0.89
H 1.16 0.32 0.16
H -0.58 -1.52 1.90
O 2.69 1.14 2.56
C -1.10 0.92 -1.31
H 3.79 -3.03 2.64
H 0.25 2.40 3.74
H 2.97 -4.15 3.73
H 0.28 -3.90 1.11
H -0.97 3.96 -5.11
C -0.05 1.70 -1.87
C -1.79 3.38 -4.70
C 0.25 -0.16 0.50
C -2.35 0.98 -1.89
H 1.39 -3.50 -0.19
H 0.84 -3.00 3.38
C 1.45 -2.14 1.54
C 1.50 1.01 2.75
H -1.80 -0.45 0.22
H -3.21 4.04 -6.14
C -1.54 2.57 -3.57
H 0.55 3.08 -3.37
H -4.69 1.28 -3.21
H 3.21 -4.54 0.94
H 0.94 1.67 -1.42
H -0.35 1.93 2.16
H 0.04 -0.22 3.69
C -0.90 0.05 -0.14
H -3.16 0.40 -1.48
H 2.36 -1.67 1.14
C -4.09 2.66 -4.73
C 0.90 -0.35 3.03
C 2.37 -4.35 1.61
C 2.84 -3.53 2.85
H 2.81 -0.85 3.43
C -3.04 3.42 -5.27
H 1.97 -5.32 1.91
N 1.90 -1.23 3.67
C -3.88 1.86 -3.63
C 0.39 -1.06 1.68
C -0.26 2.49 -2.96

Structure: CC(=O)[C@@H]1N[C@@H]2CCC[C@H]2[C@@H]1/C=C/c1ccc2ccccc2c1

33
C11H19NO2
H 2.35 2.49 -0.51
H 2.22 -1.23 1.02
C 0.64 2.91 -1.74
C 1.55 0.59 -1.09
H -1.22 -1.14 -0.61
O -1.25 -3.31 -0.33
C -1.21 1.55 -0.63
C 1.85 2.06 -1.39
H 0.98 3.94 -1.89
H 2.49 0.04 -1.13
H -1.59 -1.40 2.23
N -1.36 -0.69 0.29
C -1.21 -3.04 0.85
C -1.01 -1.60 1.32
H -1.22 3.66 -1.01
H 2.57 2.12 -2.21
C -0.49 2.90 -0.72
H 1.40 0.99 1.00
H -1.23 -5.07 1.50
H -2.25 1.70 -0.34
C -1.27 -4.08 1.93
H -1.23 1.08 -1.61
H -0.45 -3.93 2.63
C 1.19 -1.11 0.68
H -0.11 3.19 0.26
C -0.62 0.57 0.38
C 0.91 0.34 0.27
H -0.81 0.96 1.38
H 0.93 0.17 -1.89
H -2.20 -3.96 2.49
O 0.36 -1.51 1.76
H 1.05 -1.78 -0.18
H 0.24 2.58 -2.71

Structure: CC(=O)[C@@H]1N[C@@H]2CCCCC[C@@H]2CO1